Distorted molecules, calculated positions (Å), displacements from the relaxed shape (Å), forces (kcal/mol/Å, ±0.2) and work on the way back, half of force times distance (kcal/mol). Atoms in the order of the SMILES, hydrogens last

# N#CCc1ccc(C=O)cc1

{"atoms": ["N", "C", "C", "C", "C", "C", "C", "C", "O", "C", "C", "H", "H", "H", "H", "H", "H", "H"],
 "positions": [[-3.199, 1.324, -2.403], [-2.857, 0.641, -1.605], [-2.339, -0.42, -0.737], [-0.923, -0.218, -0.233], [-0.408, -1.15, 0.674], [0.866, -0.996, 1.102], [1.705, 0.069, 0.658], [3.063, 0.214, 1.119], [3.605, -0.504, 1.889], [1.14, 0.978, -0.284], [-0.207, 0.867, -0.728], [-2.421, -1.402, -1.168], [-3.016, -0.403, 0.123], [-0.976, -1.929, 0.985], [1.32, -1.668, 1.844], [3.536, 1.175, 0.737], [1.704, 1.775, -0.538], [-0.585, 1.579, -1.31]],
 "displacements": [[-0.006, -0.086, -0.004], [-0.016, 0.04, 0.048], [0.036, -0.009, -0.028], [0.023, -0.012, 0.02], [-0.003, -0.018, 0.028], [-0.028, 0.0, 0.003], [0.033, -0.009, 0.001], [-0.001, -0.027, -0.009], [-0.012, 0.014, -0.001], [0.002, -0.02, -0.049], [-0.036, 0.008, -0.036], [0.055, -0.013, 0.014], [0.028, 0.002, -0.03], [0.035, 0.033, -0.002], [-0.005, 0.035, 0.051], [-0.053, 0.048, 0.008], [-0.039, -0.054, 0.037], [-0.003, 0.0, 0.077]],
 "forces": [[-52.7, 106.9, -110.0], [61.4, -119.3, 97.6], [-10.3, 16.1, 31.7], [-22.6, 14.4, -25.8], [22.1, 56.4, -34.9], [57.3, 4.8, 24.3], [-70.5, -8.0, -36.1], [-3.1, 58.6, -23.7], [25.8, -31.2, 28.4], [-37.8, -63.4, 42.3], [77.6, -75.2, 82.4], [-5.4, -5.0, -13.2], [2.1, -6.5, 2.0], [-38.5, -50.2, 21.5], [-8.0, 3.9, -9.6], [0.6, -17.9, 4.7], [40.2, 57.8, -25.7], [-38.2, 57.9, -55.9]],
 "work": [[4.2], [0.5], [0.7], [0.6], [1.0], [0.8], [1.1], [0.7], [0.4], [0.4], [3.2], [0.2], [0.0], [1.5], [0.2], [0.4], [2.8], [2.1]]}

Sum of the work: 20.9 kcal/mol. Energy above the relaxed shape: 20.7 kcal/mol

# FC(F)(F)[C@@H]1COCO1

{"atoms": ["F", "C", "F", "F", "C", "C", "O", "C", "O", "H", "H", "H", "H", "H"],
 "positions": [[-0.347, -2.657, -0.236], [-0.712, -1.478, 0.259], [-1.722, -1.02, -0.486], [-1.18, -1.681, 1.498], [0.447, -0.502, 0.305], [0.039, 0.865, 0.887], [0.611, 1.785, -0.024], [0.537, 1.13, -1.256], [0.899, -0.217, -1.001], [1.25, -0.979, 0.864], [0.491, 1.066, 1.972], [-1.048, 0.971, 0.915], [1.257, 1.563, -1.943], [-0.481, 1.17, -1.658]],
 "displacements": [[0.0, 0.0, 0.0], [0.0, 0.0, 0.0], [0.0, 0.0, 0.0], [0.0, 0.0, 0.0], [0.0, 0.0, 0.0], [0.0, 0.0, 0.0], [0.0, 0.0, 0.0], [0.0, 0.0, 0.0], [0.0, 0.0, 0.0], [0.0, 0.0, 0.0], [0.041, 0.017, 0.099], [0.0, 0.0, 0.0], [0.0, 0.0, 0.0], [0.0, 0.0, 0.0]],
 "forces": [[-0.1, 0.4, 0.0], [0.0, -0.2, 0.3], [0.0, 0.1, 0.0], [-0.2, -0.1, 0.0], [1.7, 0.0, 0.6], [22.7, 10.6, 51.3], [-0.5, -0.4, 2.9], [0.8, -0.6, -1.2], [-0.4, 0.1, 0.6], [-0.2, 0.0, -0.2], [-24.1, -10.5, -56.9], [1.0, 0.6, 2.1], [-0.5, -0.1, 0.6], [-0.2, 0.1, -0.1]],
 "work": [[0.0], [0.0], [0.0], [0.0], [0.0], [0.0], [0.0], [0.0], [0.0], [0.0], [3.4], [0.0], [0.0], [0.0]]}

Sum of the work: 3.4 kcal/mol. Energy above the relaxed shape: 3.8 kcal/mol